## Vibrations, calculated (gas phase, harmonic)

### NN1CCC(C=O)CC1, C6H12N2O

Vibrational wavenumbers, cm⁻¹: 71, 120, 199, 238, 250, 304, 337, 384, 403, 429, 492, 572, 709, 782, 811, 823, 933, 944, 966, 988, 1023, 1043, 1084, 1139, 1150, 1161, 1180, 1218, 1269, 1289, 1302, 1309, 1330, 1361, 1369, 1382, 1405, 1421, 1426, 1479, 1494, 1498, 1513, 1665, 1779, 2898, 2905, 2912, 2987, 3039, 3059, 3080, 3089, 3110, 3116, 3375, 3553
Zero-point energy: 116.0 kcal/mol
Entropy at 298.15 K (vibrations below 60 cm^-1 counted as 60): 381.4 J/(mol K)
Rotational constants (GHz): 4.090, 0.962, 0.827

### NN1CCC(S)CC1, C5H12N2S

Vibrational wavenumbers, cm⁻¹: 99, 172, 196, 225, 291, 340, 355, 393, 412, 481, 497, 598, 729, 792, 822, 860, 907, 934, 969, 1024, 1036, 1063, 1103, 1113, 1154, 1171, 1211, 1238, 1274, 1297, 1315, 1343, 1357, 1364, 1391, 1397, 1424, 1473, 1487, 1498, 1514, 1664, 2703, 2940, 2944, 3034, 3045, 3077, 3084, 3088, 3098, 3113, 3371, 3548
Zero-point energy: 110.1 kcal/mol
Entropy at 298.15 K (vibrations below 60 cm^-1 counted as 60): 372.1 J/(mol K)
Rotational constants (GHz): 3.005, 1.161, 1.092

### NN1CCC([N+](=O)[O-])CC1, C5H11N3O2

Vibrational wavenumbers, cm⁻¹: 18, 87, 192, 222, 236, 298, 298, 354, 387, 419, 493, 535, 574, 733, 768, 794, 832, 881, 939, 955, 971, 1021, 1042, 1060, 1136, 1147, 1164, 1178, 1220, 1272, 1291, 1308, 1316, 1341, 1359, 1378, 1388, 1392, 1416, 1421, 1486, 1500, 1502, 1515, 1610, 1666, 2909, 2922, 3062, 3064, 3088, 3103, 3120, 3123, 3129, 3382, 3558
Zero-point energy: 112.3 kcal/mol
Entropy at 298.15 K (vibrations below 60 cm^-1 counted as 60): 395.1 J/(mol K)
Rotational constants (GHz): 3.427, 0.746, 0.699

### NN1CCC(c2ccccc2)CC1, C11H16N2

Vibrational wavenumbers, cm⁻¹: 38, 69, 91, 193, 236, 256, 272, 292, 320, 388, 411, 421, 473, 484, 544, 547, 628, 655, 712, 772, 786, 820, 829, 858, 908, 920, 944, 970, 987, 1004, 1011, 1018, 1032, 1050, 1058, 1092, 1128, 1136, 1153, 1173, 1181, 1200, 1209, 1226, 1268, 1286, 1304, 1310, 1329, 1343, 1354, 1366, 1378, 1382, 1407, 1419, 1478, 1487, 1491, 1497, 1512, 1533, 1631, 1653, 1663, 2897, 2909, 3007, 3041, 3043, 3073, 3090, 3093, 3112, 3168, 3171, 3185, 3194, 3206, 3366, 3551
Zero-point energy: 161.1 kcal/mol
Entropy at 298.15 K (vibrations below 60 cm^-1 counted as 60): 436.4 J/(mol K)
Rotational constants (GHz): 2.525, 0.369, 0.367

### O=C(O)C1CCN(Br)CC1, C6H10BrNO2

Vibrational wavenumbers, cm⁻¹: 34, 67, 142, 193, 228, 245, 268, 337, 412, 426, 470, 498, 592, 642, 689, 740, 821, 848, 894, 948, 954, 1008, 1046, 1062, 1127, 1133, 1155, 1170, 1206, 1274, 1277, 1299, 1317, 1325, 1366, 1375, 1380, 1402, 1429, 1480, 1496, 1501, 1516, 1816, 2971, 2972, 3030, 3051, 3064, 3109, 3111, 3112, 3115, 3774
Zero-point energy: 102.8 kcal/mol
Entropy at 298.15 K (vibrations below 60 cm^-1 counted as 60): 415.2 J/(mol K)
Rotational constants (GHz): 3.325, 0.367, 0.342

### O=C(O)C1CCN(CO)CC1, C7H13NO3

Vibrational wavenumbers, cm⁻¹: 35, 66, 113, 164, 178, 242, 276, 286, 300, 379, 400, 465, 483, 502, 595, 642, 690, 743, 787, 831, 863, 941, 950, 986, 1003, 1026, 1040, 1068, 1128, 1137, 1163, 1167, 1184, 1202, 1250, 1284, 1303, 1326, 1349, 1352, 1372, 1380, 1380, 1396, 1414, 1429, 1434, 1483, 1497, 1502, 1503, 1517, 1814, 2924, 2965, 3029, 3044, 3046, 3057, 3068, 3081, 3107, 3112, 3123, 3773, 3851
Zero-point energy: 130.4 kcal/mol
Entropy at 298.15 K (vibrations below 60 cm^-1 counted as 60): 426.5 J/(mol K)
Rotational constants (GHz): 2.942, 0.546, 0.500